# Molecules in contact, calculated (gas phase, best geometry found, against the relaxed molecules far apart, machine-learned potential, ±0.1 kcal/mol)

pair: energy gained on contact (kcal/mol), closest contact
BCP(C)C with c1ccncc1 (pyridine): 4.7, H···N 2.59 Å
c1cnc[nH]1 with O=c1cc[nH]c(=O)[nH]1 (uracil): 11.5, N···H 1.83 Å
CC(C)=O (acetone) with S=C=S (carbon disulfide): 2.6, H···C 3.00 Å
NC(=O)[C@@H]1CN1 with c1ccsc1 (thiophene): 4.9, O···H 2.49 Å
O=CCCBr with Fc1ccccc1 (fluorobenzene): 4.1, H···H 2.80 Å
CBr (bromomethane) with FC(F)F (fluoroform): 2.9, H···F 2.67 Å
C=C(C)CC with Nc1ccccc1 (aniline): 5.0, H···H 2.53 Å
CC(=O)O (acetic acid) with O=CC=O (glyoxal): 8.1, H···O 1.85 Å